Conformers of C=C[C@@H](CC(=O)O)S/C=C\C#CC (calculated, isolated molecules, atoms numbered as in the SMILES, hydrogens last, ±0.4 kJ/mol)

{"conformer": "1", "shape": "C1-C2-C3-C4 -9°; C2-C3-C4-C5 -62°; C3-C4-C5-O6 131°; C4-C5-O7-H20 -180°; C2-C3-S8-C9 -61°", "delta_e_kj_per_mol": 0.00}
{"conformer": "2", "shape": "C1-C2-C3-C4 -6°; C2-C3-C4-C5 -177°; C3-C4-C5-O6 -136°; C4-C5-O7-H20 179°; C2-C3-S8-C9 -60°", "delta_e_kj_per_mol": 1.88}
{"conformer": "3", "shape": "C1-C2-C3-C4 111°; C2-C3-C4-C5 -72°; C3-C4-C5-O6 -36°; C4-C5-O7-H20 178°; C2-C3-S8-C9 170°", "delta_e_kj_per_mol": 3.20}
{"conformer": "4", "shape": "C1-C2-C3-C4 116°; C2-C3-C4-C5 -169°; C3-C4-C5-O6 36°; C4-C5-O7-H20 -178°; C2-C3-S8-C9 152°", "delta_e_kj_per_mol": 5.29}
{"conformer": "5", "shape": "C1-C2-C3-C4 110°; C2-C3-C4-C5 -70°; C3-C4-C5-O6 -31°; C4-C5-O7-H20 177°; C2-C3-S8-C9 -66°", "delta_e_kj_per_mol": 5.61}